Enthalpies of isomers, computed (isolated molecules, 298.15 K)

C11H13BClFN2O5S (±1.3 kJ/mol)

isomer: ΔH relative to the lowest isomer listed (kJ/mol)
- O=C(O)OB(O)c1ccc(S[C@]2(Cl)CCOCC[C@@H]2F)nn1: 13
- O=C(O)OB(O)c1ccc(S[C@]2(Cl)CCOCC[C@H]2F)nn1: 0

C9H11NO3 (±2 kJ/mol)

- C#CC[C@H]1COC(=O)[C@@H]1NC(C)=O: 55
- NC[C@H]1C(=O)OC[C@@H]1c1ccco1: 0

C11H17BF2N2O3 (±1.2 kJ/mol)

- C=C[C@H]1N[C@]23[C@@H](C[C@H]2C(F)F)OCN[C@@H]3[C@@H]1B(O)O: 224
- C=C[C@H]1N[C@]23[C@H](C(F)F)C[C@@H]2OCN[C@@H]3[C@H]1B(O)O: 67
- C=C[C@H]1N[C@]23[C@H](C[C@@H]2C(F)F)OCN[C@@H]3[C@@H]1B(O)O: 38
- C=C[C@H]1N[C@]23[C@@H](NCO[C@H]2C[C@@H]3C(F)F)[C@H]1B(O)O: 0

C12H21F2NO2 (±1.1 kJ/mol)

- CC[C@]1(N(C)CC(C)=O)CCCO[C@H]1C(F)F: 2
- CC[C@]1(N(C)CC(C)=O)CCCO[C@@H]1C(F)F: 0

C9H13NS (±0.9 kJ/mol)

- C/C=C\N(C)Cc1cccs1: 12
- C/C=C/N(C)Cc1cccs1: 0

C8H14O3 (±0.9 kJ/mol)

- CC[C@H]1C[C@@H](OC(C)=O)CO1: 1
- CC[C@H]1C[C@H](OC(C)=O)CO1: 0

C12H16FN3O (±1.1 kJ/mol)

- CN(C)[C@@H]1C[C@@H](/N=N/c2ccc(O)cc2F)C1: 7
- CN(C)[C@@H]1C[C@H](/N=N/c2ccc(O)cc2F)C1: 0

C9H14NOP (±2 kJ/mol)

- C=C(CO/C=C\CC#N)P(C)C: 163
- C=C[C@H](CC#N)O/C=C/P(C)C: 150
- C=C(CC#N)CO/C=C/P(C)C: 149
- CP(C)[C@H](O)Cc1ccncc1: 7
- CP(C)C[C@H](O)c1ccncc1: 0